Computed bond dissociation enthalpies (gas phase, 298.15 K, ±2 kJ/mol)

C=C=CC[N+](=O)[O-]:

bond: radicals formed, bond dissociation enthalpy (kJ/mol)
- C-H: C=C=[C]C[N+](=O)[O-] + hydrogen atom ([H]), 386
- C-H: [CH]=C=CC[N+](=O)[O-] + hydrogen atom ([H]), 380
- C-H: C=C=C[CH][N+](=O)[O-] + hydrogen atom ([H]), 355
- C-C: [CH]=C=C + [CH2][N+](=O)[O-], 331
- C-N: [CH2]C=C=C + O=[N+][O-], 199

C=C=CC[Si](C)(C)C:

- C-H: [CH2][Si](C)(C)CC=C=C + hydrogen atom ([H]), 424
- C-Si: C=C=CC[Si](C)C + methyl radical ([CH3]), 387
- C-H: [CH]=C=CC[Si](C)(C)C + hydrogen atom ([H]), 370
- C-H: C=C=C[CH][Si](C)(C)C + hydrogen atom ([H]), 363
- C-H: C=C=[C]C[Si](C)(C)C + hydrogen atom ([H]), 358
- C-Si: [CH2]C=C=C + C[Si](C)C, 329
- C-C: [CH]=C=C + [CH2][Si](C)(C)C, 326

C=C=CCc1ccc(C#N)cc1:

- C-C: C=C=CCc1cc[c]cc1 + [C]#N, 563
- C-H: C=C=CCc1c[c]c(C#N)cc1 + hydrogen atom ([H]), 478
- C-H: C=C=CCc1[c]cc(C#N)cc1 + hydrogen atom ([H]), 475
- C-C: [CH2]C=C=C + N#Cc1cc[c]cc1, 380
- C-H: [CH]=C=CCc1ccc(C#N)cc1 + hydrogen atom ([H]), 378
- C-H: C=C=[C]Cc1ccc(C#N)cc1 + hydrogen atom ([H]), 372
- C-H: C=C=C[CH]c1ccc(C#N)cc1 + hydrogen atom ([H]), 330
- C-C: [CH]=C=C + [CH2]c1ccc(C#N)cc1, 280

C=C=CCc1ccc(C)cc1:

- C-H: C=C=CCc1[c]cc(C)cc1 + hydrogen atom ([H]), 471
- C-H: C=C=CCc1c[c]c(C)cc1 + hydrogen atom ([H]), 470
- C-C: C=C=CCc1cc[c]cc1 + methyl radical ([CH3]), 432
- C-H: [CH]=C=CCc1ccc(C)cc1 + hydrogen atom ([H]), 377
- C-C: [CH2]C=C=C + Cc1cc[c]cc1, 377
- C-H: [CH2]c1ccc(CC=C=C)cc1 + hydrogen atom ([H]), 374
- C-H: C=C=[C]Cc1ccc(C)cc1 + hydrogen atom ([H]), 371
- C-H: C=C=C[CH]c1ccc(C)cc1 + hydrogen atom ([H]), 331
- C-C: [CH]=C=C + [CH2]c1ccc(C)cc1, 280

C=C=CCc1ccc(N)cc1:

- C-H: C=C=CCc1c[c]c(N)cc1 + hydrogen atom ([H]), 473
- C-H: C=C=CCc1[c]cc(N)cc1 + hydrogen atom ([H]), 470
- C-N: C=C=CCc1cc[c]cc1 + amino radical ([NH2]), 435
- C-C: [CH2]C=C=C + Nc1cc[c]cc1, 378
- N-H: C=C=CCc1ccc([NH])cc1 + hydrogen atom ([H]), 377
- C-H: [CH]=C=CCc1ccc(N)cc1 + hydrogen atom ([H]), 376
- C-H: C=C=[C]Cc1ccc(N)cc1 + hydrogen atom ([H]), 371
- C-H: C=C=C[CH]c1ccc(N)cc1 + hydrogen atom ([H]), 333
- C-C: [CH]=C=C + [CH2]c1ccc(N)cc1, 277

C=C=CCc1ccc([N+](=O)[O-])cc1:

- C-H: C=C=CCc1c[c]c([N+](=O)[O-])cc1 + hydrogen atom ([H]), 483
- C-H: C=C=CCc1[c]cc([N+](=O)[O-])cc1 + hydrogen atom ([H]), 475
- C-C: [CH2]C=C=C + O=[N+]([O-])c1cc[c]cc1, 380
- C-H: [CH]=C=CCc1ccc([N+](=O)[O-])cc1 + hydrogen atom ([H]), 378
- C-H: C=C=[C]Cc1ccc([N+](=O)[O-])cc1 + hydrogen atom ([H]), 371
- C-H: C=C=C[CH]c1ccc([N+](=O)[O-])cc1 + hydrogen atom ([H]), 329
- C-N: C=C=CCc1cc[c]cc1 + O=[N+][O-], 310
- C-C: [CH]=C=C + [CH2]c1ccc([N+](=O)[O-])cc1, 279

C=C=CCc1ccco1:

- C-H: C=C=CCc1[c]cco1 + hydrogen atom ([H]), 503
- C-H: C=C=CCc1c[c]co1 + hydrogen atom ([H]), 501
- C-H: C=C=CCc1cc[c]o1 + hydrogen atom ([H]), 501
- C-C: [CH2]C=C=C + [c]1ccco1, 414
- C-H: [CH]=C=CCc1ccco1 + hydrogen atom ([H]), 378
- C-H: C=C=[C]Cc1ccco1 + hydrogen atom ([H]), 372
- C-H: C=C=C[CH]c1ccco1 + hydrogen atom ([H]), 324
- C-C: [CH]=C=C + [CH2]c1ccco1, 268

C=C=CCc1cccs1:

- C-H: C=C=CCc1cc[c]s1 + hydrogen atom ([H]), 492
- C-H: C=C=CCc1[c]ccs1 + hydrogen atom ([H]), 483
- C-H: C=C=CCc1c[c]cs1 + hydrogen atom ([H]), 482
- C-C: [CH2]C=C=C + [c]1cccs1, 397
- C-H: [CH]=C=CCc1cccs1 + hydrogen atom ([H]), 377
- C-H: C=C=[C]Cc1cccs1 + hydrogen atom ([H]), 375
- C-H: C=C=C[CH]c1cccs1 + hydrogen atom ([H]), 321
- C-C: [CH]=C=C + [CH2]c1cccs1, 270